Proton affinities (computed, gas phase, 298.15 K, from a machine-learned potential, ±0.5 kcal/mol)

COCOC(=O)C(O)CO

| ion formed | atom | proton affinity (kcal/mol) |
| --- | --- | --- |
| COCOC(=[OH+])C(O)CO | O | 204.4 |
| C[OH+]COC(=O)C(O)CO | O | 198.8 |
| COCOC(=O)C([OH2+])CO | O | 196.6 |
| COC[OH+]C(=O)C(O)CO | O | 190.1 |

C#CC1CCCC(C(=O)OC)N1

| ion formed | atom | proton affinity (kcal/mol) |
| --- | --- | --- |
| C#CC1CCCC(C(=O)OC)[NH2+]1 | N | 226.7 |
| C#CC1CCCC(C(=[OH+])OC)N1 | O | 209.4 |

Cc1cc(NO)cc(SC2CCCSC2)c1S

| ion formed | atom | proton affinity (kcal/mol) |
| --- | --- | --- |
| Cc1cc(NO)cc([SH+]C2CCCSC2)c1S | S | 211.7 |
| Cc1cc([NH2+]O)cc(SC2CCCSC2)c1S | N | 211.0 |
| Cc1cc(NO)cc(SC2CCC[SH+]C2)c1S | S | 207.4 |

COC(O)(CC(=O)O)C(F)F

| ion formed | atom | proton affinity (kcal/mol) |
| --- | --- | --- |
| C[OH+]C(O)(CC(=O)O)C(F)F | O | 199.9 |
| COC(O)(CC(O)=[OH+])C(F)F | O | 198.9 |

Cc1nccc(CN)n1

| ion formed | atom | proton affinity (kcal/mol) |
| --- | --- | --- |
| Cc1nccc(CN)[nH+]1 | N | 229.3 |
| Cc1nc(CN)cc[nH+]1 | N | 224.7 |
| Cc1nccc(C[NH3+])n1 | N | 223.4 |

CC(=O)NC=CC=CS(C)=O

| ion formed | atom | proton affinity (kcal/mol) |
| --- | --- | --- |
| CC(=O)NC=CC=CS(C)=[OH+] | O | 223.4 |
| CC(=[OH+])NC=CC=CS(C)=O | O | 220.2 |

COc1ccc(C=Cc2cccc(F)c2)cc1

| ion formed | atom | proton affinity (kcal/mol) |
| --- | --- | --- |
| C[OH+]c1ccc(C=Cc2cccc(F)c2)cc1 | O | 188.3 |

C#Cc1cnc(C(N)=O)nc1

| ion formed | atom | proton affinity (kcal/mol) |
| --- | --- | --- |
| C#Cc1cnc(C(N)=[OH+])nc1 | O | 219.1 |
| C#Cc1cnc(C(N)=O)[nH+]c1 | N | 218.8 |

CSCN(C=O)CCl

| ion formed | atom | proton affinity (kcal/mol) |
| --- | --- | --- |
| CSCN(C=[OH+])CCl | O | 201.2 |
| C[SH+]CN(C=O)CCl | S | 198.1 |

CSC1C=C1Br

| ion formed | atom | proton affinity (kcal/mol) |
| --- | --- | --- |
| C[SH+]C1C=C1Br | S | 202.6 |

NCc1cocc1CN

| ion formed | atom | proton affinity (kcal/mol) |
| --- | --- | --- |
| NCc1cocc1C[NH3+] | N | 236.1 |